## Conformers, calculated (isolated molecules, atoms numbered as in the SMILES, hydrogens last, machine-learned potential, ±0.4 kJ/mol)

### c1cc(S[C@@H]2CNC[C@H]3CCNCC[C@@H]32)c2nsnc2c1

| conformer | shape | relative energy (kJ/mol) |
| --- | --- | --- |
| 1 | C2-C3-S4-C5 121°; C3-S4-C5-C6 -74°; S4 on C5 axial; C10 on C9 equatorial; C14 on C15 equatorial | 0.00 |
| 2 | C2-C3-S4-C5 125°; C3-S4-C5-C6 -71°; S4 on C5 axial; C10 on C9 equatorial; C14 on C15 equatorial | 0.06 |
| 3 | C2-C3-S4-C5 61°; C3-S4-C5-C6 -148°; S4 on C5 axial; C10 on C9 equatorial; C14 on C15 equatorial | 9.33 |
| 4 | C2-C3-S4-C5 61°; C3-S4-C5-C6 -148°; S4 on C5 axial; C10 on C9 equatorial; C14 on C15 equatorial | 9.70 |
| 5 | C2-C3-S4-C5 120°; C3-S4-C5-C6 -78°; S4 on C5 axial; C10 on C9 equatorial; C14 on C15 equatorial | 11.66 |

### c1cc(S[C@@H]2CNC[C@H]3CCNCC[C@H]32)c2nsnc2c1

| conformer | shape | relative energy (kJ/mol) |
| --- | --- | --- |
| 1 | C2-C3-S4-C5 -127°; C3-S4-C5-C6 -174°; S4 on C5 axial; C10 on C9 equatorial; C14 on C15 axial | 0.00 |
| 2 | C2-C3-S4-C5 125°; C3-S4-C5-C6 -69°; S4 on C5 equatorial; C10 on C9 axial; C14 on C15 equatorial | 1.38 |
| 3 | C2-C3-S4-C5 -1°; C3-S4-C5-C6 -159°; S4 on C5 axial; C10 on C9 equatorial; C14 on C15 axial | 1.54 |
| 4 | C2-C3-S4-C5 131°; C3-S4-C5-C6 -50°; S4 on C5 axial; C10 on C9 equatorial; C14 on C15 axial | 4.31 |
| 5 | C2-C3-S4-C5 128°; C3-S4-C5-C6 -51°; S4 on C5 axial; C10 on C9 equatorial; C14 on C15 axial | 4.44 |